# Computed conformers (isolated molecules, atoms numbered as in the SMILES, hydrogens last, from a machine-learned potential, ±0.004 eV)

## CC(=O)OCNC(=O)[C@@H](N)CF

conformer	shape	energy above the lowest (eV)
1	C1-C2-O4-C5 -178°; C2-O4-C5-N6 -177°; O4-C5-N6-C7 -89°; C5-N6-C7-O8 -5°; N6-C7-C9-N10 7°	0.000
2	C1-C2-O4-C5 178°; C2-O4-C5-N6 180°; O4-C5-N6-C7 90°; C5-N6-C7-O8 4°; N6-C7-C9-N10 16°; hydrogen bond N6-H···N10 2.14 Å	0.004
3	C1-C2-O4-C5 -176°; C2-O4-C5-N6 178°; O4-C5-N6-C7 -85°; C5-N6-C7-O8 -6°; N6-C7-C9-N10 18°	0.005
4	C1-C2-O4-C5 178°; C2-O4-C5-N6 68°; O4-C5-N6-C7 89°; C5-N6-C7-O8 6°; N6-C7-C9-N10 175°	0.042
5	C1-C2-O4-C5 179°; C2-O4-C5-N6 68°; O4-C5-N6-C7 93°; C5-N6-C7-O8 4°; N6-C7-C9-N10 154°	0.088

## CC(=O)OCNC(=O)[C@@H](N)CN

conformer	shape	energy above the lowest (eV)
1	C1-C2-O4-C5 -179°; C2-O4-C5-N6 72°; O4-C5-N6-C7 92°; C5-N6-C7-O8 4°; N6-C7-C9-N10 -15°	0.000
2	C1-C2-O4-C5 177°; C2-O4-C5-N6 -72°; O4-C5-N6-C7 116°; C5-N6-C7-O8 13°; N6-C7-C9-N10 5°; hydrogen bond N6-H···N10 2.11 Å; hydrogen bond N12-H···O3 2.29 Å	0.028
3	C1-C2-O4-C5 179°; C2-O4-C5-N6 -180°; O4-C5-N6-C7 86°; C5-N6-C7-O8 6°; N6-C7-C9-N10 24°; hydrogen bond N6-H···N10 2.14 Å	0.038
4	C1-C2-O4-C5 177°; C2-O4-C5-N6 -177°; O4-C5-N6-C7 85°; C5-N6-C7-O8 6°; N6-C7-C9-N10 -14°	0.079
5	C1-C2-O4-C5 -177°; C2-O4-C5-N6 177°; O4-C5-N6-C7 -79°; C5-N6-C7-O8 -14°; N6-C7-C9-N10 141°	0.262

## CC(=O)OCNC(=O)[C@@H](N)F

conformer	shape	energy above the lowest (eV)
1	C1-C2-O4-C5 180°; C2-O4-C5-N6 71°; O4-C5-N6-C7 97°; C5-N6-C7-O8 2°; N6-C7-C9-N10 -145°	0.000
2	C1-C2-O4-C5 180°; C2-O4-C5-N6 69°; O4-C5-N6-C7 90°; C5-N6-C7-O8 4°; N6-C7-C9-N10 32°	0.017
3	C1-C2-O4-C5 -180°; C2-O4-C5-N6 -70°; O4-C5-N6-C7 -95°; C5-N6-C7-O8 -5°; N6-C7-C9-N10 28°	0.022
4	C1-C2-O4-C5 -177°; C2-O4-C5-N6 178°; O4-C5-N6-C7 -85°; C5-N6-C7-O8 -6°; N6-C7-C9-N10 -148°	0.091

## CC(=O)OCNC(=O)[C@@H](N)N(C)C

conformer	shape	energy above the lowest (eV)
1	C1-C2-O4-C5 -180°; C2-O4-C5-N6 70°; O4-C5-N6-C7 95°; C5-N6-C7-O8 4°; N6-C7-C9-N10 -162°; hydrogen bond N10-H···O8 2.14 Å	0.000
2	C1-C2-O4-C5 -178°; C2-O4-C5-N6 177°; O4-C5-N6-C7 -83°; C5-N6-C7-O8 -9°; N6-C7-C9-N10 -166°; hydrogen bond N10-H···O8 2.14 Å	0.066
3	C1-C2-O4-C5 -180°; C2-O4-C5-N6 -71°; O4-C5-N6-C7 -79°; C5-N6-C7-O8 170°; N6-C7-C9-N10 171°; hydrogen bond N10-H···O8 2.16 Å	0.139
4	C1-C2-O4-C5 -178°; C2-O4-C5-N6 179°; O4-C5-N6-C7 -90°; C5-N6-C7-O8 -4°; N6-C7-C9-N10 -22°	0.177
5	C1-C2-O4-C5 176°; C2-O4-C5-N6 179°; O4-C5-N6-C7 87°; C5-N6-C7-O8 5°; N6-C7-C9-N10 23°	0.207

## CC(=O)OCNC(=O)[C@@H](N)OC(F)(F)F

conformer	shape	energy above the lowest (eV)
1	C1-C2-O4-C5 179°; C2-O4-C5-N6 69°; O4-C5-N6-C7 91°; C5-N6-C7-O8 4°; N6-C7-C9-N10 26°	0.000
2	C1-C2-O4-C5 180°; C2-O4-C5-N6 -70°; O4-C5-N6-C7 -91°; C5-N6-C7-O8 -6°; N6-C7-C9-N10 22°	0.004
3	C1-C2-O4-C5 -178°; C2-O4-C5-N6 67°; O4-C5-N6-C7 85°; C5-N6-C7-O8 12°; N6-C7-C9-N10 -96°	0.090
4	C1-C2-O4-C5 178°; C2-O4-C5-N6 -177°; O4-C5-N6-C7 87°; C5-N6-C7-O8 5°; N6-C7-C9-N10 30°	0.106
5	C1-C2-O4-C5 -178°; C2-O4-C5-N6 178°; O4-C5-N6-C7 -84°; C5-N6-C7-O8 -7°; N6-C7-C9-N10 21°	0.107

## CC(=O)OCNC(=O)[C@@H](N)S

conformer	shape	energy above the lowest (eV)
1	C1-C2-O4-C5 -180°; C2-O4-C5-N6 69°; O4-C5-N6-C7 92°; C5-N6-C7-O8 4°; N6-C7-C9-N10 17°	0.000
2	C1-C2-O4-C5 179°; C2-O4-C5-N6 -70°; O4-C5-N6-C7 -97°; C5-N6-C7-O8 1°; N6-C7-C9-N10 -22°	0.090
3	C1-C2-O4-C5 -179°; C2-O4-C5-N6 179°; O4-C5-N6-C7 -87°; C5-N6-C7-O8 -7°; N6-C7-C9-N10 15°	0.096
4	C1-C2-O4-C5 177°; C2-O4-C5-N6 180°; O4-C5-N6-C7 87°; C5-N6-C7-O8 4°; N6-C7-C9-N10 21°	0.101
5	C1-C2-O4-C5 -180°; C2-O4-C5-N6 68°; O4-C5-N6-C7 96°; C5-N6-C7-O8 2°; N6-C7-C9-N10 147°	0.101